# Tautomeric equilibria (computed, isolated molecules, 298.15 K, ±0.5 kcal/mol)

tautomer A	tautomer B	ΔH (A to B) (kcal/mol)	ΔG (A to B) (kcal/mol)
C=CC(SC=CN)c1ccc([N+](=O)[O-])cc1	C=CC(SCC=N)c1ccc([N+](=O)[O-])cc1	2.2	2.0
COC1CCC(=O)C(Br)C1	COC1CC=C(O)C(Br)C1	7.8	7.8
COC1CCC(=O)C(Br)C1	COC1CCC(O)=C(Br)C1	5.5	5.7
CC(=O)OC1CCCC(C2CC2)N1	C=C(O)OC1CCCC(C2CC2)N1	28.0	29.3